Calculated conformers (isolated molecules, atoms numbered as in the SMILES, hydrogens last, machine-learned potential, ±0.1 kcal/mol):

**CCc1ccc2c(OC(C)=O)c[nH]c2c1**

conformer	shape	relative energy (kcal/mol)
1	C1-C2-C3-C4 80°; C6-C7-O8-C9 179°; C7-O8-C9-C10 179°	0.00
2	C1-C2-C3-C4 77°; C6-C7-O8-C9 180°; C7-O8-C9-C10 -179°	0.01
3	C1-C2-C3-C4 -175°; C6-C7-O8-C9 -179°; C7-O8-C9-C10 -179°	0.62
4	C1-C2-C3-C4 -77°; C6-C7-O8-C9 68°; C7-O8-C9-C10 -177°	1.62
5	C1-C2-C3-C4 -179°; C6-C7-O8-C9 65°; C7-O8-C9-C10 -180°	2.24

**CC(=O)O[C@H]1CC(=O)NC1=O**

conformer	shape	relative energy (kcal/mol)
1	C1-C2-O4-C5 -177°; C2-O4-C5-C6 -68°	0.00
2	C1-C2-O4-C5 178°; C2-O4-C5-C6 78°	0.72
3	C1-C2-O4-C5 174°; C2-O4-C5-C6 146°	0.95

**C=CC[C@H](O)CC(=O)CS**

conformer	shape	relative energy (kcal/mol)
1	C1-C2-C3-C4 4°; C2-C3-C4-O5 -69°; C3-C4-O5-H17 177°; C3-C4-C6-C7 -179°; C4-C6-C7-O8 -10°; hydrogen bond O5-H···O8 2.07 Å	0.00
2	C1-C2-C3-C4 -101°; C2-C3-C4-O5 63°; C3-C4-O5-H17 -46°; C3-C4-C6-C7 -66°; C4-C6-C7-O8 -18°	0.04
3	C1-C2-C3-C4 12°; C2-C3-C4-O5 -169°; C3-C4-O5-H17 176°; C3-C4-C6-C7 -177°; C4-C6-C7-O8 -12°; hydrogen bond O5-H···O8 2.11 Å	0.37
4	C1-C2-C3-C4 6°; C2-C3-C4-O5 -66°; C3-C4-O5-H17 -67°; C3-C4-C6-C7 64°; C4-C6-C7-O8 22°; hydrogen bond O5-H···O8 2.08 Å	0.57
5	C1-C2-C3-C4 -121°; C2-C3-C4-O5 -60°; C3-C4-O5-H17 -70°; C3-C4-C6-C7 65°; C4-C6-C7-O8 20°; hydrogen bond O5-H···O8 2.06 Å	0.60

**O=C(/C=C(/O)C(F)F)CO**

conformer	shape	relative energy (kcal/mol)
1	O1-C2-C3-C4 -4°; C3-C4-O5-H12 173°; C3-C4-C6-F7 -157°; O1-C2-C9-O10 0°; C2-C9-O10-H16 0°; hydrogen bond O10-H···O1 2.01 Å	0.00
2	O1-C2-C3-C4 -8°; C3-C4-O5-H12 173°; C3-C4-C6-F7 91°; O1-C2-C9-O10 162°; C2-C9-O10-H16 -76°	3.82
3	O1-C2-C3-C4 6°; C3-C4-O5-H12 -172°; C3-C4-C6-F7 154°; O1-C2-C9-O10 -177°; C2-C9-O10-H16 -178°	3.85
4	O1-C2-C3-C4 -5°; C3-C4-O5-H12 -1°; C3-C4-C6-F7 -122°; O1-C2-C9-O10 158°; C2-C9-O10-H16 -79°	6.04

**C[C@](CNC[C@H]1CSCN1)([C@@H]([N+](=O)[O-])C(F)(F)F)n1ccnn1**

conformer	shape	relative energy (kcal/mol)
1	C1-C2-C3-N4 53°; C2-C3-N4-C5 84°; C3-N4-C5-C6 -100°; N4-C5-C6-C7 -179°; C1-C2-C11-N12 -72°	0.00
2	C1-C2-C3-N4 76°; C2-C3-N4-C5 -69°; C3-N4-C5-C6 -148°; N4-C5-C6-C7 -64°; C1-C2-C11-N12 -69°	0.76
3	C1-C2-C3-N4 81°; C2-C3-N4-C5 -68°; C3-N4-C5-C6 -154°; N4-C5-C6-C7 -65°; C1-C2-C11-N12 -75°	0.91
4	C1-C2-C3-N4 56°; C2-C3-N4-C5 158°; C3-N4-C5-C6 -81°; N4-C5-C6-C7 176°; C1-C2-C11-N12 -169°	1.00
5	C1-C2-C3-N4 50°; C2-C3-N4-C5 -146°; C3-N4-C5-C6 87°; N4-C5-C6-C7 169°; C1-C2-C11-N12 48°	1.69

**C[C@](CNC[C@@H]1CSCN1)([C@H]([N+](=O)[O-])C(F)(F)F)n1ccnn1**

conformer	shape	relative energy (kcal/mol)
1	C1-C2-C3-N4 -163°; C2-C3-N4-C5 178°; C3-N4-C5-C6 -82°; N4-C5-C6-C7 -61°; C1-C2-C11-N12 80°; hydrogen bond N4-H···N23 2.24 Å	0.00
2	C1-C2-C3-N4 59°; C2-C3-N4-C5 -175°; C3-N4-C5-C6 -173°; N4-C5-C6-C7 -176°; C1-C2-C11-N12 -35°	1.86
3	C1-C2-C3-N4 -48°; C2-C3-N4-C5 144°; C3-N4-C5-C6 -89°; N4-C5-C6-C7 -172°; C1-C2-C11-N12 68°; hydrogen bond N4-H···O13 2.22 Å	3.34
4	C1-C2-C3-N4 -174°; C2-C3-N4-C5 -159°; C3-N4-C5-C6 -91°; N4-C5-C6-C7 59°; C1-C2-C11-N12 75°; hydrogen bond N4-H···N23 2.10 Å	4.08
5	C1-C2-C3-N4 65°; C2-C3-N4-C5 -171°; C3-N4-C5-C6 -60°; N4-C5-C6-C7 -56°; C1-C2-C11-N12 76°	4.59